Geometry (calculated, isolated molecules, Å, at the energy minimum):

C=C(C)[C@H]1C[C@@H]1O, C6H10O:

Rotational constants (GHz): 4.807, 1.806, 1.430

17
C6H10O
H -1.244 2.607 -0.720
H -1.816 0.016 1.512
C -0.549 1.786 -0.828
C -0.805 0.595 -0.284
H 1.981 0.595 -0.886
H -2.704 1.197 0.533
H 0.351 1.968 -1.398
H 2.041 -1.187 -1.290
H 2.273 -2.178 1.341
H -0.315 -1.487 -0.702
H 1.236 0.025 1.441
C 1.164 -0.748 0.685
C 0.130 -0.555 -0.375
C 1.592 -0.396 -0.709
C -2.059 0.321 0.493
H -2.617 -0.501 0.041
O 1.342 -2.056 1.146

C=C[C@H](N)C[C@H](C=C)[S@](C)=O, C8H15NOS:

Rotational constants (GHz): 1.381, 0.570, 0.495

26
C8H15NOS
H 1.918 -0.040 -2.013
S -0.838 -1.120 1.376
C 3.426 1.692 1.128
H -0.548 -0.982 -0.978
H 2.665 2.141 -0.773
H -3.026 -1.809 0.712
H -2.540 -0.645 -2.342
C 1.663 0.329 -0.018
O -1.419 -0.182 2.372
H 4.113 2.526 1.152
C -2.106 -2.324 0.979
C -0.833 -0.237 -0.234
H -3.862 0.511 -1.766
C 2.630 1.472 0.083
H 3.403 1.042 1.993
H -1.756 -2.951 0.160
H 0.011 1.509 0.698
C -2.899 0.053 -1.596
H -2.247 -2.923 1.875
H 1.744 -0.270 0.892
H -2.554 1.039 0.227
C 0.235 0.854 -0.147
N 1.945 -0.567 -1.147
C -2.177 0.342 -0.514
H 2.888 -0.927 -1.065
H 0.164 1.464 -1.053

C=C[C@H](N)C[C@H](C=C)[S@@](C)=O, C8H15NOS:

Rotational constants (GHz): 1.421, 0.596, 0.484

26
C8H15NOS
N -0.330 -2.014 -0.811
H 1.627 -1.323 -0.327
C 2.569 -1.515 -2.737
H -2.372 3.555 0.460
C 0.803 -1.106 -1.013
H -1.000 1.663 3.173
H -0.465 0.240 4.112
C 1.304 -1.244 -2.417
H -1.754 0.059 2.891
H -0.106 -2.914 -1.218
H 1.214 0.998 -0.798
S 0.429 0.168 1.956
H -1.387 -0.028 0.455
H -2.984 1.811 0.412
C -0.892 2.059 0.495
H 2.885 -1.599 -3.766
C -2.149 2.498 0.458
C -0.505 0.617 0.448
C -0.839 0.589 3.153
H 3.319 -1.659 -1.970
H -0.280 0.629 -1.651
C 0.341 0.341 -0.799
H 0.560 -1.109 -3.196
H -0.075 2.773 0.525
H -0.424 -2.169 0.188
O 0.510 -1.319 1.979

C=C[C@H](N)C[C@@H](C=C)[S@@](C)=O, C8H15NOS:

Rotational constants (GHz): 1.565, 0.521, 0.455

26
C8H15NOS
H 1.829 2.169 -2.113
H 1.509 -1.307 -0.936
H 3.142 2.469 0.644
H -0.429 1.163 -1.534
C -0.016 -2.092 1.494
C 1.412 0.696 -0.537
C -0.463 -0.859 1.251
C 2.067 1.927 -1.082
H 3.333 3.591 -0.813
H 0.074 -2.825 0.702
C -3.325 -1.498 0.334
H -0.772 -1.158 -0.851
H 0.270 -2.401 2.489
H -3.063 -2.230 -0.429
H 1.751 0.557 0.496
S -2.642 0.099 -0.116
C -0.105 0.882 -0.529
H -0.558 -0.142 2.059
C 2.892 2.703 -0.383
H -4.403 -1.367 0.372
H -2.940 -1.793 1.307
C -0.867 -0.371 -0.097
H -0.359 1.700 0.148
H 2.764 -0.470 -1.523
O -2.861 1.000 1.043
N 1.760 -0.441 -1.396

CC(=O)N[C@H]1[C@H]2CS[C@H](OCc3cccc(O)c3)C[C@@H]2NN1C#N, C16H20N4O3S:

Rotational constants (GHz): 0.329, 0.115, 0.114

44
C16H20N4O3S
O 1.246 0.698 2.761
C 0.782 1.612 -1.137
H 0.110 -1.275 -3.449
C 0.233 1.401 3.484
C 0.975 0.541 1.399
C -1.518 0.197 -4.763
C 1.689 -0.691 -0.623
C 2.135 -2.381 -3.423
H 2.988 -0.042 0.974
C 1.982 -0.448 0.840
H -4.275 1.125 2.324
H 3.547 -1.393 -1.006
C -3.420 0.649 2.782
H 0.610 1.443 4.504
H -2.096 2.312 2.420
H -2.338 0.687 -4.242
C -3.548 -0.629 3.302
N 1.822 -3.253 -4.125
N 0.410 -0.317 -3.368
H -1.525 0.539 -5.794
H 0.673 -1.091 -0.724
H -1.796 -2.808 4.763
N 2.491 -1.329 -2.670
O -2.623 -2.499 4.387
C -0.222 0.627 -4.128
H -0.232 1.222 -1.233
H -0.043 0.162 1.248
H 0.137 2.420 3.103
C -2.443 -1.243 3.889
H 0.866 2.490 -1.772
H 2.807 0.974 -1.349
N 2.596 -1.649 -1.257
H -4.486 -1.163 3.264
H 2.268 0.555 -3.628
C 1.807 0.555 -1.491
C -1.100 0.707 3.430
O 0.226 1.754 -4.240
H 1.902 -1.377 1.407
S 1.071 2.176 0.562
H -0.365 -1.062 4.406
C -2.198 1.320 2.839
H -1.669 -0.880 -4.732
C 1.754 -0.057 -2.890
C -1.226 -0.581 3.954

CC(=O)N[C@H]1[C@H]2CS[C@@H](OCc3cccc(O)c3)C[C@H]2NN1C#N, C16H20N4O3S:

Rotational constants (GHz): 0.313, 0.190, 0.145

44
C16H20N4O3S
H -1.496 -1.870 -2.430
C -1.162 0.921 -1.690
C -0.326 1.739 4.342
C -1.184 -0.021 2.947
H 0.282 0.129 0.380
S 1.457 -1.584 1.540
N -0.996 -1.382 -1.697
C -1.502 -1.473 2.707
H -2.055 0.606 1.086
O -1.608 3.234 1.304
H -0.263 -0.349 4.858
C -1.560 0.924 1.994
H 0.038 -3.402 1.897
C 0.006 -3.127 -0.226
C 1.295 -1.053 -1.155
H -0.947 -2.099 3.411
H 1.528 1.652 -1.314
O 2.063 3.196 -3.070
C 0.936 -0.102 -2.301
C -0.676 2.684 3.389
H 0.554 -2.725 -2.233
N 1.480 1.201 -2.215
H 0.157 2.060 5.255
H 1.616 2.319 -5.366
N -0.569 -0.127 -2.287
H 2.293 -1.464 -1.308
H 2.037 0.336 0.331
H -1.826 2.827 0.451
O -1.240 -1.887 1.367
C -1.290 2.275 2.205
H -0.932 -3.654 -0.413
H 0.440 1.132 -4.760
C 1.230 -0.386 0.213
C 0.239 -2.138 -1.362
C -0.034 -2.570 1.187
C 1.456 1.513 -4.659
H 1.232 -0.552 -3.246
C 1.691 2.063 -3.275
N -1.710 1.843 -1.245
C -0.568 0.385 4.124
H -2.567 -1.650 2.861
H -0.479 3.736 3.536
H 2.150 0.702 -4.876
H 0.811 -3.863 -0.257